**Computed bonds broken and formed (gas phase, 298.15 K, bond dissociation enthalpies in kJ/mol, machine-learned potential, ±3 kJ/mol)**

CN(C)CC(=O)NCCc1ccccc1 + [H][H] -> O=CNCCc1ccccc1 + CN(C)C: ΔH -2.0 kJ/mol
  broken: C-C in CN(C)CC(=O)NCCc1ccccc1 343.9, H-H in [H][H] 435.4
  formed: C-H in O=CNCCc1ccccc1 394.5, C-H in CN(C)C 386.8